Conformers, computed (isolated molecules, atoms numbered as in the SMILES, hydrogens last, machine-learned potential, ±0.004 eV)

**C=C[P@@H]CCCO**

conformer: shape, ΔE (eV)
- 1: C1-C2-P3-C4 125°; C2-P3-C4-C5 -96°; P3-C4-C5-C6 57°; C4-C5-C6-O7 57°; C5-C6-O7-H18 -89°, 0.000
- 2: C1-C2-P3-C4 -114°; C2-P3-C4-C5 56°; P3-C4-C5-C6 -179°; C4-C5-C6-O7 -62°; C5-C6-O7-H18 -179°, 0.008
- 3: C1-C2-P3-C4 126°; C2-P3-C4-C5 -77°; P3-C4-C5-C6 -177°; C4-C5-C6-O7 60°; C5-C6-O7-H18 64°, 0.009
- 4: C1-C2-P3-C4 127°; C2-P3-C4-C5 -77°; P3-C4-C5-C6 178°; C4-C5-C6-O7 178°; C5-C6-O7-H18 62°, 0.024
- 5: C1-C2-P3-C4 127°; C2-P3-C4-C5 -80°; P3-C4-C5-C6 -73°; C4-C5-C6-O7 -62°; C5-C6-O7-H18 -67°, 0.030

18
C=C[P@@H]CCCO conformer 1, 0.000 eV
C -0.02 0.40 -2.55
C 0.84 -0.10 -1.66
P 1.45 0.89 -0.26
C 1.00 -0.23 1.16
C -0.33 0.13 1.81
C -1.51 0.14 0.84
O -1.68 -1.11 0.18
H -0.39 -0.19 -3.38
H -0.37 1.42 -2.47
H 1.18 -1.13 -1.77
H 2.80 0.46 -0.36
H 1.80 -0.13 1.89
H 1.00 -1.27 0.83
H -0.54 -0.59 2.60
H -0.26 1.12 2.26
H -2.43 0.33 1.39
H -1.39 0.94 0.11
H -1.15 -1.08 -0.62

18
C=C[P@@H]CCCO conformer 2, 0.008 eV
C -2.98 0.55 -0.78
C -2.04 1.25 -0.15
P -0.49 1.85 -0.88
C 0.75 0.87 0.07
C 0.57 -0.65 0.04
C 1.62 -1.37 0.87
O 2.89 -1.08 0.31
H -3.92 0.31 -0.30
H -2.85 0.20 -1.79
H -2.23 1.59 0.86
H -0.54 1.04 -2.04
H 1.73 1.14 -0.31
H 0.70 1.23 1.10
H 0.64 -1.00 -0.99
H -0.42 -0.92 0.41
H 1.57 -1.02 1.91
H 1.43 -2.44 0.85
H 3.56 -1.54 0.82

18
C=C[P@@H]CCCO conformer 3, 0.009 eV
C 3.15 0.33 -0.61
C 2.33 0.20 0.43
P 1.02 1.43 0.76
C -0.45 0.30 0.83
C -0.88 -0.12 -0.56
C -2.13 -0.99 -0.55
O -3.25 -0.34 0.03
H 3.08 1.18 -1.27
H 3.91 -0.41 -0.82
H 2.42 -0.67 1.08
H 1.22 1.52 2.16
H -0.24 -0.57 1.45
H -1.26 0.85 1.32
H -1.06 0.76 -1.18
H -0.08 -0.68 -1.05
H -2.36 -1.33 -1.56
H -1.96 -1.88 0.06
H -3.47 0.41 -0.52

18
C=C[P@@H]CCCO conformer 4, 0.024 eV
C -2.13 -1.77 1.46
C -2.03 -0.55 0.92
P -0.95 0.72 1.64
C 0.01 1.18 0.13
C 1.07 0.13 -0.20
C 1.84 0.48 -1.47
O 2.85 -0.46 -1.77
H -1.58 -2.03 2.35
H -2.75 -2.54 1.02
H -2.59 -0.32 0.02
H -1.87 1.79 1.57
H -0.66 1.32 -0.72
H 0.49 2.14 0.33
H 1.77 0.03 0.62
H 0.59 -0.84 -0.33
H 1.14 0.59 -2.31
H 2.35 1.44 -1.34
H 2.44 -1.31 -1.91

**C=C[P@@H]CF**

- 1: C1-C2-P3-C4 132°; C2-P3-C4-F5 50°, 0.000
- 2: C1-C2-P3-C4 131°; C2-P3-C4-F5 -83°, 0.073
- 3: C1-C2-P3-C4 121°; C2-P3-C4-F5 173°, 0.095
- 4: C1-C2-P3-C4 -107°; C2-P3-C4-F5 -173°, 0.101

11
C=C[P@@H]CF conformer 1, 0.000 eV
C -1.17 1.80 0.19
C -0.66 0.60 0.48
P -0.42 -0.64 -0.82
C 1.31 -1.15 -0.45
F 1.52 -1.47 0.89
H -1.31 2.55 0.95
H -1.46 2.05 -0.82
H -0.37 0.36 1.50
H -1.01 -1.74 -0.15
H 1.99 -0.33 -0.71
H 1.56 -2.03 -1.05

11
C=C[P@@H]CF conformer 2, 0.073 eV
C 1.74 0.56 -1.12
C 0.53 0.68 -0.56
P -0.65 -0.69 -0.60
C -1.13 -0.74 1.19
F -0.19 -1.48 1.90
H 2.03 -0.36 -1.62
H 2.46 1.36 -1.09
H 0.27 1.61 -0.06
H -1.80 0.05 -0.96
H -1.18 0.25 1.64
H -2.09 -1.24 1.29

11
C=C[P@@H]CF conformer 3, 0.095 eV
C -1.18 0.02 1.75
C -0.52 -0.53 0.73
P -0.65 0.17 -0.94
C 1.17 0.49 -1.18
F 1.40 0.89 -2.48
H -1.10 -0.37 2.76
H -1.82 0.88 1.60
H 0.11 -1.40 0.91
H -0.66 -1.06 -1.65
H 1.78 -0.39 -0.98
H 1.47 1.29 -0.51

11
C=C[P@@H]CF conformer 4, 0.101 eV
C -1.61 -0.32 1.10
C -1.11 -0.10 -0.12
P 0.36 -0.91 -0.81
C 1.48 0.57 -0.72
F 2.68 0.30 -1.35
H -1.11 -0.97 1.81
H -2.53 0.14 1.42
H -1.65 0.55 -0.79
H 0.78 -1.53 0.38
H 1.00 1.40 -1.24
H 1.69 0.87 0.31

**C=C[P@@H]COC(F)(F)F**

- 1: C1-C2-P3-C4 128°; C2-P3-C4-O5 50°; P3-C4-O5-C6 -173°; C4-O5-C6-F7 -180°, 0.000
- 2: C1-C2-P3-C4 131°; C2-P3-C4-O5 -83°; P3-C4-O5-C6 175°; C4-O5-C6-F7 57°, 0.062
- 3: C1-C2-P3-C4 126°; C2-P3-C4-O5 169°; P3-C4-O5-C6 174°; C4-O5-C6-F7 59°, 0.085
- 4: C1-C2-P3-C4 -162°; C2-P3-C4-O5 52°; P3-C4-O5-C6 -180°; C4-O5-C6-F7 61°, 0.090
- 5: C1-C2-P3-C4 -112°; C2-P3-C4-O5 -78°; P3-C4-O5-C6 -178°; C4-O5-C6-F7 -60°, 0.093

15
C=C[P@@H]COC(F)(F)F conformer 1, 0.000 eV
C -2.03 1.01 -1.96
C -1.51 0.69 -0.78
P -1.36 -1.05 -0.29
C 0.42 -1.09 0.19
O 0.74 -0.01 1.09
C 2.04 0.12 1.37
F 2.18 1.14 2.21
F 2.78 0.37 0.28
F 2.56 -0.97 1.94
H -2.38 0.25 -2.65
H -2.12 2.04 -2.28
H -1.16 1.46 -0.10
H -1.83 -0.93 1.04
H 0.65 -2.04 0.66
H 1.02 -0.99 -0.72

15
C=C[P@@H]COC(F)(F)F conformer 2, 0.062 eV
C 1.94 1.60 -1.47
C 1.71 0.44 -0.85
P 1.33 0.41 0.92
C -0.18 -0.67 0.89
O -1.29 0.19 0.58
C -2.45 -0.44 0.42
F -2.81 -1.16 1.49
F -2.44 -1.29 -0.62
F -3.39 0.46 0.19
H 1.92 2.54 -0.92
H 2.16 1.65 -2.52
H 1.73 -0.48 -1.42
H 2.17 -0.68 1.27
H -0.32 -1.11 1.88
H -0.10 -1.46 0.15

15
C=C[P@@H]COC(F)(F)F conformer 3, 0.085 eV
C -2.44 1.56 -1.49
C -1.15 1.22 -1.40
P -0.26 1.38 0.18
C 0.34 -0.37 0.28
O 1.30 -0.40 1.35
C 1.76 -1.63 1.65
F 2.36 -2.22 0.61
F 2.64 -1.51 2.62
F 0.79 -2.45 2.05
H -2.97 1.95 -0.64
H -2.98 1.46 -2.42
H -0.64 0.83 -2.27
H 0.94 1.90 -0.35
H 0.81 -0.70 -0.65
H -0.50 -1.02 0.51

15
C=C[P@@H]COC(F)(F)F conformer 4, 0.090 eV
C 0.78 -0.51 2.93
C 0.78 -0.50 1.59
P 1.30 0.94 0.61
C 0.54 0.50 -1.00
O -0.86 0.18 -0.86
C -1.48 -0.15 -2.00
F -0.95 -1.24 -2.57
F -2.75 -0.40 -1.72
F -1.43 0.82 -2.91
H 1.04 0.37 3.50
H 0.51 -1.40 3.48
H 0.53 -1.41 1.05
H 0.28 1.83 1.01
H 0.65 1.35 -1.68
H 1.07 -0.36 -1.42

**C=C[P@@H]CP(C)C**

- 1: C1-C2-P3-C4 132°; C2-P3-C4-P5 61°; P3-C4-P5-C6 -179°, 0.000
- 2: C1-C2-P3-C4 129°; C2-P3-C4-P5 164°; P3-C4-P5-C6 172°, 0.014
- 3: C1-C2-P3-C4 132°; C2-P3-C4-P5 -81°; P3-C4-P5-C6 -76°, 0.028
- 4: C1-C2-P3-C4 -115°; C2-P3-C4-P5 -77°; P3-C4-P5-C6 -76°, 0.028
- 5: C1-C2-P3-C4 139°; C2-P3-C4-P5 -86°; P3-C4-P5-C6 80°, 0.046

19
C=C[P@@H]CP(C)C conformer 1, 0.000 eV
C 3.20 1.99 0.28
C 1.93 1.60 0.16
P 1.42 0.56 -1.25
C 0.45 -0.74 -0.36
P -1.02 -0.16 0.58
C -1.57 -1.78 1.26
C -2.22 -0.02 -0.80
H 3.94 1.71 -0.46
H 3.53 2.60 1.11
H 1.20 1.88 0.90
H 0.32 1.35 -1.66
H 0.16 -1.51 -1.09
H 1.15 -1.21 0.34
H -2.55 -1.67 1.73
H -0.87 -2.12 2.02
H -1.65 -2.54 0.48
H -1.95 0.81 -1.45
H -3.21 0.18 -0.39
H -2.26 -0.94 -1.40

19
C=C[P@@H]CP(C)C conformer 2, 0.014 eV
C -1.78 3.18 -1.24
C -1.88 1.87 -1.05
P -0.48 0.76 -1.42
C -0.40 -0.18 0.17
P 0.60 -1.72 0.01
C 0.65 -2.19 1.79
C 2.27 -0.99 -0.14
H -0.87 3.62 -1.64
H -2.59 3.85 -1.01
H -2.79 1.45 -0.65
H -1.21 -0.22 -2.14
H 0.04 0.48 0.93
H -1.40 -0.46 0.50
H 1.34 -3.03 1.91
H 0.99 -1.36 2.41
H -0.33 -2.51 2.12
H 2.39 -0.54 -1.13
H 3.01 -1.78 -0.04
H 2.45 -0.23 0.62

19
C=C[P@@H]CP(C)C conformer 3, 0.028 eV
C 0.47 0.90 -3.35
C 0.64 -0.15 -2.55
P 1.60 -0.01 -1.01
C 0.44 -0.83 0.17
P -0.90 0.32 0.72
C 0.07 1.34 1.89
C -1.74 -0.78 1.92
H 0.90 1.86 -3.12
H -0.11 0.82 -4.26
H 0.19 -1.10 -2.80
H 2.42 -1.15 -1.22
H -0.03 -1.71 -0.29
H 1.01 -1.17 1.04
H -0.60 2.01 2.43
H 0.62 0.72 2.61
H 0.78 1.96 1.34
H -2.27 -1.57 1.38
H -2.47 -0.21 2.48
H -1.03 -1.24 2.61

19
C=C[P@@H]CP(C)C conformer 4, 0.028 eV
C 2.63 -0.99 -2.42
C 2.10 -0.71 -1.22
P 0.74 -1.62 -0.44
C -0.56 -0.30 -0.41
P -0.23 0.92 0.93
C -0.77 -0.08 2.38
C -1.71 1.98 0.73
H 2.21 -1.77 -3.05
H 3.49 -0.46 -2.80
H 2.54 0.08 -0.62
H 0.31 -2.30 -1.60
H -0.59 0.23 -1.36
H -1.53 -0.78 -0.24
H -0.74 0.54 3.27
H -1.78 -0.47 2.24
H -0.08 -0.91 2.52
H -1.63 2.56 -0.19
H -1.78 2.68 1.56
H -2.63 1.38 0.70

**CC#CC[P@@H]B(O)O**

- 1: C3-C4-P5-B6 65°; C4-P5-B6-O7 -37°; P5-B6-O7-H15 3°; P5-B6-O8-H16 175°, 0.000
- 2: C3-C4-P5-B6 -45°; C4-P5-B6-O7 -170°; P5-B6-O7-H15 4°; P5-B6-O8-H16 10°, 0.093
- 3: C3-C4-P5-B6 -54°; C4-P5-B6-O7 135°; P5-B6-O7-H15 -7°; P5-B6-O8-H16 -178°, 0.104
- 4: C3-C4-P5-B6 -48°; C4-P5-B6-O7 89°; P5-B6-O7-H15 -9°; P5-B6-O8-H16 -5°, 0.226

16
CC#CC[P@@H]B(O)O conformer 1, 0.000 eV
C -2.59 1.44 -0.80
C -1.16 1.14 -0.79
C 0.03 0.92 -0.81
C 1.45 0.61 -0.76
P 1.95 0.17 1.00
B 0.93 -1.47 1.25
O -0.31 -1.66 0.74
O 1.49 -2.43 2.03
H -2.92 1.70 -1.81
H -2.81 2.28 -0.15
H -3.17 0.58 -0.47
H 1.68 -0.20 -1.45
H 2.03 1.48 -1.05
H 3.17 -0.47 0.70
H -0.63 -0.92 0.22
H 0.89 -3.17 2.16

16
CC#CC[P@@H]B(O)O conformer 2, 0.093 eV
C -2.17 1.84 -0.84
C -1.56 0.55 -0.51
C -1.06 -0.51 -0.24
C -0.40 -1.76 0.10
P 1.13 -1.63 1.17
B 2.13 -0.15 0.35
O 3.41 0.07 0.77
O 1.67 0.66 -0.63
H -2.60 1.82 -1.84
H -2.97 2.08 -0.13
H -1.43 2.63 -0.80
H -0.09 -2.28 -0.81
H -1.09 -2.43 0.62
H 0.58 -0.83 2.19
H 3.72 -0.58 1.40
H 0.73 0.54 -0.79

16
CC#CC[P@@H]B(O)O conformer 3, 0.104 eV
C 2.64 -1.09 0.70
C 1.52 -0.16 0.79
C 0.60 0.62 0.87
C -0.54 1.52 0.94
P -2.17 0.73 0.47
B -1.65 0.07 -1.28
O -1.95 -1.18 -1.74
O -1.04 0.94 -2.11
H 3.49 -0.73 1.27
H 2.37 -2.07 1.09
H 2.96 -1.21 -0.33
H -0.65 1.92 1.95
H -0.41 2.36 0.27
H -1.99 -0.49 1.16
H -2.34 -1.76 -1.09
H -0.84 0.55 -2.96

16
CC#CC[P@@H]B(O)O conformer 4, 0.226 eV
C 2.80 -0.51 -0.55
C 1.66 0.06 0.15
C 0.71 0.54 0.73
C -0.47 1.09 1.37
P -2.02 0.05 1.17
B -1.92 -0.24 -0.77
O -1.26 -1.27 -1.35
O -2.56 0.61 -1.62
H 3.59 -0.79 0.15
H 2.52 -1.39 -1.12
H 3.22 0.22 -1.25
H -0.31 1.20 2.45
H -0.70 2.08 0.98
H -1.44 -1.18 1.55
H -0.73 -1.75 -0.72
H -3.09 1.27 -1.16

**CC#CC[P@@H]CC(C)=O**

- 1: C3-C4-P5-C6 73°; C4-P5-C6-C7 63°; P5-C6-C7-C8 93°, 0.000
- 2: C3-C4-P5-C6 68°; C4-P5-C6-C7 49°; P5-C6-C7-C8 -111°, 0.006
- 3: C3-C4-P5-C6 -44°; C4-P5-C6-C7 -75°; P5-C6-C7-C8 -169°, 0.012
- 4: C3-C4-P5-C6 -164°; C4-P5-C6-C7 55°; P5-C6-C7-C8 91°, 0.012
- 5: C3-C4-P5-C6 -55°; C4-P5-C6-C7 -80°; P5-C6-C7-C8 -93°, 0.015